## Vibrations (computed, gas phase, harmonic)

### COC[C@H]1C(=O)NC(=O)[C@H]1C(=O)O, C7H9NO5

Vibrational wavenumbers, cm⁻¹: 44, 55, 83, 121, 136, 165, 208, 231, 289, 300, 352, 407, 427, 457, 535, 607, 636, 645, 686, 695, 750, 805, 807, 833, 905, 944, 1001, 1018, 1066, 1115, 1166, 1187, 1201, 1222, 1232, 1252, 1272, 1293, 1330, 1337, 1370, 1394, 1417, 1460, 1481, 1502, 1511, 1527, 1778, 1835, 1847, 3012, 3024, 3044, 3077, 3092, 3125, 3152, 3503, 3620
Zero-point energy: 106.6 kcal/mol
Entropy at 298.15 K (vibrations below 60 cm^-1 counted as 60): 453.9 J/(mol K)
Rotational constants (GHz): 1.024, 0.808, 0.607

### COC[C@H]1C(=O)NC(=O)[C@H]1C(F)(F)F, C7H8F3NO3

Vibrational wavenumbers, cm⁻¹: 48, 59, 73, 123, 135, 141, 166, 200, 226, 284, 307, 317, 344, 432, 457, 533, 544, 574, 626, 640, 662, 694, 741, 789, 832, 888, 936, 977, 1017, 1070, 1124, 1155, 1174, 1187, 1198, 1203, 1236, 1240, 1282, 1305, 1319, 1345, 1365, 1375, 1416, 1422, 1483, 1502, 1512, 1532, 1814, 1858, 3006, 3011, 3055, 3066, 3070, 3119, 3153, 3626
Zero-point energy: 100.1 kcal/mol
Entropy at 298.15 K (vibrations below 60 cm^-1 counted as 60): 474.6 J/(mol K)
Rotational constants (GHz): 0.912, 0.634, 0.516

### COC[C@H]1C(=O)NC(=O)[C@@H]1C(F)(F)F, C7H8F3NO3

Vibrational wavenumbers, cm⁻¹: 23, 58, 63, 105, 111, 139, 140, 204, 217, 271, 314, 316, 345, 424, 492, 540, 548, 594, 624, 638, 656, 665, 740, 765, 851, 892, 952, 969, 1037, 1068, 1140, 1154, 1174, 1190, 1207, 1211, 1233, 1256, 1266, 1289, 1320, 1343, 1368, 1384, 1410, 1419, 1482, 1502, 1511, 1527, 1812, 1855, 3002, 3009, 3052, 3070, 3084, 3106, 3151, 3624
Zero-point energy: 99.9 kcal/mol
Entropy at 298.15 K (vibrations below 60 cm^-1 counted as 60): 481.4 J/(mol K)
Rotational constants (GHz): 0.918, 0.542, 0.450

### COC[C@H]1C(=O)NC(=O)[C@H]1C1CCC1, C10H15NO3

Vibrational wavenumbers, cm⁻¹: 40, 54, 76, 105, 118, 123, 146, 160, 219, 255, 293, 301, 329, 365, 428, 502, 560, 628, 636, 645, 674, 716, 778, 788, 815, 843, 910, 917, 935, 942, 967, 996, 1007, 1052, 1072, 1106, 1121, 1168, 1186, 1188, 1204, 1212, 1224, 1235, 1247, 1259, 1268, 1273, 1285, 1298, 1302, 1326, 1343, 1363, 1375, 1407, 1417, 1481, 1482, 1491, 1501, 1510, 1517, 1526, 1799, 1841, 2998, 3004, 3014, 3043, 3046, 3060, 3061, 3069, 3084, 3099, 3108, 3127, 3143, 3148, 3628
Zero-point energy: 154.4 kcal/mol
Entropy at 298.15 K (vibrations below 60 cm^-1 counted as 60): 487.1 J/(mol K)
Rotational constants (GHz): 0.947, 0.551, 0.446

### COC[C@H]1C(=O)NC(=O)[C@H]1CC#N, C8H10N2O3

Vibrational wavenumbers, cm⁻¹: 40, 54, 76, 108, 126, 149, 168, 225, 237, 280, 305, 356, 375, 410, 469, 531, 606, 630, 639, 646, 716, 789, 810, 870, 916, 958, 982, 1005, 1070, 1085, 1154, 1173, 1188, 1194, 1217, 1238, 1249, 1270, 1317, 1334, 1346, 1367, 1376, 1392, 1420, 1481, 1487, 1502, 1513, 1532, 1805, 1848, 2296, 3004, 3009, 3050, 3052, 3071, 3081, 3106, 3132, 3152, 3625
Zero-point energy: 113.8 kcal/mol
Entropy at 298.15 K (vibrations below 60 cm^-1 counted as 60): 467.6 J/(mol K)
Rotational constants (GHz): 0.931, 0.706, 0.554

### COC[C@H]1C(=O)NC(=O)[C@@H]1CN, C7H12N2O3

Vibrational wavenumbers, cm⁻¹: 36, 64, 100, 104, 119, 144, 215, 216, 236, 275, 295, 324, 400, 483, 555, 586, 599, 638, 657, 717, 762, 845, 853, 890, 915, 975, 992, 1053, 1078, 1121, 1139, 1172, 1186, 1196, 1204, 1218, 1242, 1278, 1305, 1337, 1359, 1367, 1379, 1395, 1415, 1425, 1481, 1501, 1505, 1510, 1524, 1665, 1796, 1841, 2987, 3001, 3029, 3040, 3059, 3061, 3068, 3085, 3146, 3507, 3594, 3626
Zero-point energy: 125.6 kcal/mol
Entropy at 298.15 K (vibrations below 60 cm^-1 counted as 60): 459.3 J/(mol K)
Rotational constants (GHz): 1.309, 0.683, 0.581